**Reaction enthalpies from bond strengths, computed (isolated molecules, 298.15 K, bond dissociation enthalpies in kJ/mol, ±3 kJ/mol)**

NC(=O)c1ccc2cc(C(N)=O)oc2c1 + Br (hydrogen bromide) → NC(=O)c1cc2ccc(Br)cc2o1 + NC=O (formamide): ΔH 53 kJ/mol
  broken: C-C in NC(=O)c1ccc2cc(C(N)=O)oc2c1 423, Br-H in Br (hydrogen bromide) 365
  formed: C-Br in NC(=O)c1cc2ccc(Br)cc2o1 342, C-H in NC=O (formamide) 393

NC(=O)c1ccc2cc(CO)oc2c1 + C (methane) → CC(O)c1cc2ccc(C(N)=O)cc2o1 + [H][H] (hydrogen): ΔH 36 kJ/mol
  broken: C-H in NC(=O)c1ccc2cc(CO)oc2c1 334, C-H in C (methane) 438
  formed: C-C in CC(O)c1cc2ccc(C(N)=O)cc2o1 301, H-H in [H][H] (hydrogen) 435

NC(=O)c1ccc2cc(Cl)oc2c1 + ClCl (chlorine) → Cl (hydrogen chloride) + NC(=O)c1ccc2c(Cl)c(Cl)oc2c1: ΔH -107 kJ/mol
  broken: H-C in NC(=O)c1ccc2cc(Cl)oc2c1 509, Cl-Cl in ClCl (chlorine) 242
  formed: H-Cl in Cl (hydrogen chloride) 431, C-Cl in NC(=O)c1ccc2c(Cl)c(Cl)oc2c1 427

NC(=O)c1ccc2cc([N+](=O)[O-])oc2c1 + Br (hydrogen bromide) → O=[N+]([O-])c1cc2ccc(Br)cc2o1 + NC=O (formamide): ΔH 51 kJ/mol
  broken: C-C in NC(=O)c1ccc2cc([N+](=O)[O-])oc2c1 420, Br-H in Br (hydrogen bromide) 365
  formed: C-Br in O=[N+]([O-])c1cc2ccc(Br)cc2o1 341, C-H in NC=O (formamide) 393

NC(=O)c1ccc2ccoc2c1 + Cl (hydrogen chloride) → Clc1ccc2ccoc2c1 + NC=O (formamide): ΔH 56 kJ/mol
  broken: C-C in NC(=O)c1ccc2ccoc2c1 423, Cl-H in Cl (hydrogen chloride) 431
  formed: C-Cl in Clc1ccc2ccoc2c1 405, C-H in NC=O (formamide) 393